# Conformers of C=CCS(=O)(=O)C/C(Cl)=C/c1nc(NC(=O)CC)nn1C(N)=O (computed, isolated molecules, atoms numbered as in the SMILES, hydrogens last, ±0.1 kcal/mol)

| conformer | shape | relative energy (kcal/mol) |
| --- | --- | --- |
| 1 | C1-C2-C3-S4 -116°; C2-C3-S4-O5 -50°; C3-S4-C7-C8 59°; S4-C7-C8-Cl9 -135°; C8-C10-C11-N12 -113° | 0.00 |
| 2 | C1-C2-C3-S4 84°; C2-C3-S4-O5 -64°; C3-S4-C7-C8 55°; S4-C7-C8-Cl9 -132°; C8-C10-C11-N12 -116° | 1.78 |
| 3 | C1-C2-C3-S4 108°; C2-C3-S4-O5 -75°; C3-S4-C7-C8 -71°; S4-C7-C8-Cl9 -85°; C8-C10-C11-N12 -33° | 2.19 |
| 4 | C1-C2-C3-S4 111°; C2-C3-S4-O5 60°; C3-S4-C7-C8 -70°; S4-C7-C8-Cl9 -85°; C8-C10-C11-N12 -22° | 2.44 |
| 5 | C1-C2-C3-S4 -95°; C2-C3-S4-O5 37°; C3-S4-C7-C8 50°; S4-C7-C8-Cl9 -103°; C8-C10-C11-N12 23° | 2.62 |